# Reaction thermochemistry, calculated (gas phase, 298.15 K, machine-learned potential, ±0.04 eV)

| reaction | type | heat of reaction (eV) | ΔG (eV) |
| --- | --- | --- | --- |
| CC(C)(C)c1ccc2ccc(C(=O)O)nc2c1 + chlorine, ClCl -> CC(C)(CCl)c1ccc2ccc(C(=O)O)nc2c1 + hydrogen chloride, Cl | chlorination of a saturated carbon | -1.216 | -1.177 |
| CC(C)(C)c1ccc2ccc(C(=O)O)nc2c1 + methane, C -> Cc1ccc2ccc(C(C)(C)C)cc2n1 + formic acid, O=CO | exchange of groups with methane | 0.442 | 0.311 |
| CC(C)(C)c1ccc2ccc(C(=O)O)nc2c1 + nitric acid, O[N+](=O)[O-] -> CC(C)(C)c1ccc2ccc(C(=O)O)nc2c1[N+](=O)[O-] + water, O | nitration of the aromatic ring with nitric acid | -0.879 | -0.802 |
| CC(C)(C)c1ccc2ccc(C(=O)O)nc2c1 + chlorine, ClCl -> CC(C)(C)c1cc2nc(C(=O)O)ccc2cc1Cl + hydrogen chloride, Cl | chlorination of the aromatic ring | -1.072 | -1.036 |
| CC(C)(C)c1ccc2ccc(C(=O)O)nc2c1 + methane, C -> ethane, CC + CC(C)c1ccc2ccc(C(=O)O)nc2c1 | exchange of groups with methane | 0.175 | 0.103 |
| CC(C)(C)c1ccc2ccc(C(=O)O)nc2c1 -> CC(C)(C)c1ccc2cccnc2c1 + carbon dioxide, O=C=O | loss of carbon dioxide | -0.094 | -0.574 |
| CC(C)(C)c1ccc2ccc(C(=O)O)nc2c1 + nitric acid, O[N+](=O)[O-] -> CC(C)(C)c1ccc2c([N+](=O)[O-])cc(C(=O)O)nc2c1 + water, O | nitration of the aromatic ring with nitric acid | -1.026 | -0.966 |
| CC(C)(C)c1ccc2ccc(C(=O)O)nc2c1 + chlorine, ClCl -> CC(C)(C)c1ccc2cc(Cl)c(C(=O)O)nc2c1 + hydrogen chloride, Cl | chlorination of the aromatic ring | -0.984 | -0.958 |
| CC(C)(C)c1ccc2ccc(C(C)(C)C)nc2c1 + chlorine, ClCl -> CC(C)(C)c1ccc2ccc(C(C)(C)CCl)cc2n1 + hydrogen chloride, Cl | chlorination of a saturated carbon | -1.232 | -1.205 |
| CC(C)(C)c1ccc2ccc(C(C)(C)C)nc2c1 + nitric acid, O[N+](=O)[O-] -> CC(C)(C)c1ccc2c([N+](=O)[O-])cc(C(C)(C)C)nc2c1 + water, O | nitration of the aromatic ring with nitric acid | -1.149 | -1.093 |
| CC(C)(C)c1ccc2ccc(C(C)(C)C)nc2c1 + chlorine, ClCl -> CC(C)(C)c1ccc2ccc(C(C)(C)CCl)nc2c1 + hydrogen chloride, Cl | chlorination of a saturated carbon | -1.273 | -1.236 |
| CC(C)(C)c1ccc2ccc(C(C)(C)C)nc2c1 + chlorine, ClCl -> CC(C)(C)c1ccc2ccc(C(C)(C)C)c(Cl)c2n1 + hydrogen chloride, Cl | chlorination of the aromatic ring | -1.008 | -0.967 |
| CC(C)(C)c1ccc2ccc(C(C)(C)C)nc2c1 + nitric acid, O[N+](=O)[O-] -> CC(C)(C)c1ccc2ccc(C(C)(C)C)c([N+](=O)[O-])c2n1 + water, O | nitration of the aromatic ring with nitric acid | -0.969 | -0.896 |
| CC(C)(C)c1ccc2ccc(C(C)(C)C)nc2c1 + methane, C -> isobutane, CC(C)C + Cc1ccc2ccc(C(C)(C)C)cc2n1 | exchange of groups with methane | 0.191 | 0.061 |
| CC(C)(C)c1ccc2ccc(C(C)(C)C)nc2c1 + chlorine, ClCl -> CC(C)(C)c1ccc2c(Cl)cc(C(C)(C)C)nc2c1 + hydrogen chloride, Cl | chlorination of the aromatic ring | -1.300 | -1.276 |